(MgO)3 clusters (machine-learned potential, ±0.5 kcal/mol), computed

isomer,shape,neighbours per atom,relative energy (kcal/mol)
A,flat,2.0,0
B,straight,1.7,67
C,flat,2.0,79
D,long,2.7,84
E,flattened,2.3,89
F,round,2.7,103

Isomer A (Å):
O (2.57, 1.15, 1.09); Mg (1.84, 0.59, -0.47); Mg (2.75, -0.33, 2.13); O (2.37, -2.09, 1.89); O (1.32, -1.03, -1.10); Mg (1.67, -2.23, 0.22)

Neighbours:
Mg: 3 with 2 O
O: 3 with 2 Mg

Isomer B (Å):
Mg (-0.11, 3.77, 3.29); O (0.13, 2.37, 4.37); Mg (0.36, 0.98, 5.48); O (0.58, -0.40, 6.59); Mg (0.79, -1.76, 7.71); O (1.00, -3.19, 8.90)

Neighbours:
Mg: 2 with 2 O, 1 with 1 O
O: 2 with 2 Mg, 1 with 1 Mg

Isomer C (Å):
Mg -3.525 -0.839 -0.796
Mg -0.238 0.296 0.065
O 1.469 0.712 -0.808
Mg 2.359 1.165 0.707
O -1.898 -0.280 -0.348
O 0.829 0.830 1.622

Neighbours:
Mg: 1 with 1 O, 1 with 3 O, 1 with 2 O
O: 3 with 2 Mg

* * *

SiC2 clusters by size (errors not measured)

| units | shape | neighbours per atom | binding energy per unit, from single units (eV) |
| --- | --- | --- | --- |
| 2 | straight | 1.7 | 1.62 |
| 3 | flat | 2.7 | 2.65 |

* * *

SnO2 clusters (machine-learned potential, ±0.5 kcal/mol)

isomer  shape     neighbours per atom  relative energy (kcal/mol)
A       straight  1.3                  0
B       flat      2.0                  9
C       straight  1.3                  40

Isomer A (Å):
3
SnO2
Sn      1.208      0.281     -0.393
O       2.643     -0.815     -0.232
O      -0.226      1.376     -0.554

Neighbours:
O: 2 with 1 Sn
Sn: 1 with 2 O

Isomer B (Å):
atom,x,y,z
O,-0.361,-0.437,0.515
O,0.170,0.044,-0.894
Sn,1.409,0.446,0.596

Neighbours:
O: 2 with 1 O and 1 Sn
Sn: 1 with 2 O

Isomer C (Å):
O -1.716 0.430 -1.234
Sn -0.526 0.627 -4.217
O -1.236 0.506 -2.433

Neighbours:
O: 1 with 1 O, 1 with 1 O and 1 Sn
Sn: 1 with 1 O